## Electron affinities of radicals, calculated (isolated molecules, 298.15 K, ±2 kJ/mol)

radical                         anion                            electron affinity (kJ/mol)
C=CC1CC[N]C1                    C=CC1CC[N-]C1                    77.0
[CH2]C(=O)c1ccc(C)o1            [CH2-]C(=O)c1ccc(C)o1            190.9
[C]#CCc1cccc(OP(=O)(OC)OC)c1    [C-]#CCc1cccc(OP(=O)(OC)OC)c1    305.0
[O]C(=O)c1nccc([N+](=O)[O-])n1  O=C([O-])c1nccc([N+](=O)[O-])n1  381.6